Distorted molecules: computed positions (bohr) and forces (hartree/bohr, ±0.00018); atoms in the order of the SMILES, hydrogens last

COC(=O)[C@@H]1CCC=C1[S@@](C)=O

Energy above the relaxed shape: 0.1642 hartree

C1: at (-1.980, -4.404, 2.259); force (-0.0644, -0.0971, 0.0506)
O2: at (-2.139, -2.090, 1.378); force (0.0483, 0.0728, 0.0025)
C3: at (-0.291, -0.768, 2.676); force (-0.1068, 0.1443, -0.1912)
O4: at (0.980, -1.344, 4.224); force (0.1063, -0.0736, 0.1460)
C5: at (-0.162, 2.015, 1.316); force (0.0824, -0.0226, 0.0265)
C6: at (-2.670, 3.063, 0.601); force (-0.0280, 0.0399, 0.1845)
C7: at (-3.238, 2.552, -1.786); force (-0.0216, -0.0674, -0.2366)
C8: at (-0.520, 2.193, -3.174); force (0.0296, -0.0036, 0.0064)
C9: at (1.282, 2.032, -1.280); force (-0.0651, -0.0238, -0.0116)
S10: at (4.531, 1.585, -1.866); force (-0.0075, -0.0072, 0.1558)
C11: at (4.883, -1.687, -0.848); force (-0.0382, 0.0048, 0.0730)
O12: at (4.771, 1.214, -4.393); force (0.0201, 0.0001, -0.1893)
H13: at (-0.307, -5.537, 2.168); force (0.0181, 0.0060, -0.0097)
H14: at (-2.664, -4.512, 4.251); force (0.0118, 0.0019, -0.0063)
H15: at (-3.502, -5.314, 1.316); force (-0.0073, -0.0240, -0.0126)
H16: at (1.326, 3.191, 2.511); force (-0.0466, -0.0174, -0.0072)
H17: at (-4.414, 2.459, 2.016); force (0.0481, 0.0145, -0.0299)
H18: at (-2.412, 5.070, 0.895); force (-0.0067, 0.0093, 0.0001)
H19: at (-4.088, 3.999, -3.116); force (-0.0031, -0.0100, 0.0285)
H20: at (-4.345, 0.647, -2.292); force (0.0220, 0.0398, 0.0179)
H21: at (0.063, 2.073, -5.332); force (-0.0208, 0.0050, 0.0493)
H22: at (6.794, -2.327, -1.063); force (0.0094, 0.0033, -0.0059)
H23: at (4.415, -1.667, 1.344); force (0.0117, -0.0073, -0.0426)
H24: at (3.509, -2.941, -1.813); force (0.0082, 0.0124, 0.0016)

Bond to hydrogen, length, relaxed length, force on H away from its neighbour:
C1–H13 2.023 2.055 0.0120
C1–H14 2.109 2.054 -0.0099
C1–H15 2.008 2.048 0.0223
C5–H16 2.242 2.056 -0.0439
C6–H17 2.326 2.054 -0.0580
C6–H18 2.045 2.058 0.0083
C7–H19 2.141 2.057 -0.0232
C7–H20 2.261 2.065 -0.0483
C8–H21 2.239 2.042 -0.0532
C11–H22 2.027 2.054 0.0084
C11–H23 2.241 2.058 -0.0442
C11–H24 2.096 2.058 -0.0135

COCO/C=C\CC(=O)O

Energy above the relaxed shape: 0.1263 hartree

C1: at (-4.209, -1.237, 3.568); force (0.0210, -0.0720, -0.0510)
O2: at (-5.160, -1.521, 0.978); force (0.0025, 0.0385, -0.0108)
C3: at (-4.694, 0.851, -0.583); force (0.0713, -0.1548, -0.0154)
O4: at (-2.018, 1.201, -0.748); force (-0.0225, 0.0014, -0.0169)
C5: at (-0.899, -0.481, -2.374); force (0.1684, 0.1446, 0.1186)
C6: at (1.636, -0.588, -2.569); force (-0.0705, 0.1010, 0.0892)
C7: at (3.521, 1.093, -1.361); force (-0.0708, 0.1006, 0.0300)
C8: at (5.810, -0.039, -0.411); force (0.0321, -0.0275, 0.0189)
O9: at (6.359, -2.247, -0.659); force (0.0022, 0.0113, 0.0019)
O10: at (7.261, 1.665, 0.850); force (0.0132, -0.0006, 0.0059)
H11: at (-2.137, -1.355, 3.423); force (-0.0053, 0.0145, 0.0079)
H12: at (-4.721, -3.090, 4.415); force (-0.0036, 0.0182, 0.0015)
H13: at (-4.963, 0.309, 4.488); force (-0.0129, 0.0328, 0.0201)
H14: at (-5.690, 0.418, -2.288); force (0.0003, 0.0063, -0.0119)
H15: at (-5.236, 2.155, 0.496); force (-0.0531, 0.1172, 0.0744)
H16: at (-1.952, -1.526, -3.167); force (-0.1437, -0.1459, -0.1124)
H17: at (2.449, -1.656, -3.684); force (0.0637, -0.1170, -0.1136)
H18: at (2.275, 2.137, 0.407); force (0.0438, -0.0262, -0.0426)
H19: at (4.062, 2.917, -2.577); force (-0.0112, -0.0406, 0.0219)
H20: at (8.835, 0.962, 1.579); force (-0.0249, -0.0018, -0.0157)

Bond to hydrogen, length, relaxed length, force on H away from its neighbour:
C1–H11 2.080 2.059 -0.0067
C1–H12 2.101 2.050 -0.0146
C1–H13 1.951 2.066 0.0405
C3–H14 2.022 2.059 0.0085
C3–H15 1.777 2.062 0.1474
C5–H16 1.682 2.045 0.2336
C6–H17 1.745 2.039 0.1739
C7–H18 2.402 2.059 -0.0655
C7–H19 2.258 2.066 -0.0473
O10–H20 1.872 1.823 -0.0264

CC(=O)O/C=C/C=C\C=C/CN

Energy above the relaxed shape: 0.3889 hartree

C1: at (-1.296, -10.773, 0.727); force (0.0113, 0.0627, -0.0935)
C2: at (-1.377, -8.334, -1.187); force (-0.0351, -0.0931, -0.0615)
O3: at (-2.386, -8.660, -3.458); force (0.0570, 0.0397, 0.1180)
O4: at (-0.526, -6.141, -0.102); force (-0.0339, -0.1345, -0.0293)
C5: at (-1.128, -4.382, -1.701); force (0.1159, 0.1848, 0.2134)
C6: at (-0.070, -2.200, -0.377); force (-0.2345, -0.0088, -0.4584)
C7: at (-0.412, 0.405, -1.966); force (-0.0046, -0.0519, -0.0458)
C8: at (0.309, 2.799, -1.408); force (-0.0096, -0.0907, 0.0229)
C9: at (1.056, 3.121, 0.964); force (0.0711, 0.1710, 0.1397)
C10: at (1.895, 5.703, 2.343); force (-0.0509, -0.0611, -0.2320)
C11: at (2.137, 8.133, 0.403); force (-0.0064, 0.0243, 0.2218)
N12: at (-0.046, 10.054, 1.256); force (0.0468, 0.0163, 0.0485)
H13: at (-1.705, -12.191, -0.652); force (-0.0287, -0.0150, 0.0094)
H14: at (-2.423, -9.879, 2.050); force (-0.0271, -0.0139, 0.0406)
H15: at (0.596, -11.089, 1.085); force (0.0392, 0.0011, 0.0272)
H16: at (-1.576, -4.120, -3.389); force (-0.0486, -0.0103, -0.1472)
H17: at (0.646, -1.884, 0.970); force (0.1755, 0.0488, 0.3453)
H18: at (-1.043, 0.382, -4.061); force (0.0030, -0.0187, 0.0365)
H19: at (-0.087, 4.227, -2.523); force (-0.0123, 0.0663, -0.0598)
H20: at (1.138, 1.926, 2.464); force (-0.0055, -0.0552, 0.0252)
H21: at (2.304, 6.059, 4.095); force (0.0218, 0.0062, 0.1020)
H22: at (3.975, 9.059, 1.210); force (-0.0312, -0.0113, -0.0444)
H23: at (1.500, 7.722, -1.243); force (-0.0089, -0.0269, -0.1189)
H24: at (-1.846, 9.392, 1.235); force (0.0072, -0.0128, -0.0019)
H25: at (0.317, 10.595, 3.255); force (-0.0117, -0.0169, -0.0580)

Bond to hydrogen, length, relaxed length, force on H away from its neighbour:
C1–H13 2.020 2.049 0.0099
C1–H14 1.954 2.054 0.0368
C1–H15 1.951 2.055 0.0428
C5–H16 1.766 2.040 0.1515
C6–H17 1.558 2.043 0.3891
C7–H18 2.188 2.047 -0.0356
C8–H19 1.855 2.044 0.0896
C9–H20 1.920 2.046 0.0538
C10–H21 1.834 2.051 0.1035
C11–H22 2.211 2.061 -0.0469
C11–H23 1.812 2.055 0.1172
N12–H24 1.918 1.912 -0.0023
N12–H25 2.102 1.913 -0.0615